# Calculated geometry and vibrations of C#CNS(=O)(=O)[C@H]1CCCNCC1, C8H14N2O2S (isolated molecules, Å, at the energy minimum)

27
C#CNS(=O)(=O)[C@H]1CCCNCC1
H 2.07 0.30 -0.53
H -0.41 2.76 2.42
H -2.12 -1.27 0.40
H 0.96 0.42 1.70
C -0.27 3.48 0.52
O -1.75 0.70 2.45
H -0.44 -2.79 -0.15
H 2.75 -0.78 0.68
H 0.39 -1.22 1.53
H 2.58 -1.82 -1.55
N 0.51 -1.71 -1.70
H 1.73 -2.72 -0.29
S -1.54 1.26 1.16
C -0.03 4.28 -0.35
H -2.08 -0.46 -1.16
C -1.46 -0.91 -0.39
C 1.87 -0.60 0.06
C -0.53 0.18 0.17
N -0.51 2.54 1.45
H 0.62 -2.31 -2.50
H 0.15 5.01 -1.10
C 1.72 -1.79 -0.88
H -0.19 0.81 -0.65
C -0.69 -2.10 -0.96
C 0.67 -0.33 0.96
H -1.36 -2.64 -1.63
O -2.63 1.70 0.36

Vibrational wavenumbers, cm⁻¹: 35, 47, 80, 124, 152, 180, 204, 222, 246, 286, 322, 337, 373, 410, 419, 435, 450, 487, 524, 543, 570, 610, 691, 732, 756, 807, 848, 864, 903, 915, 931, 973, 1048, 1056, 1082, 1111, 1124, 1163, 1191, 1194, 1220, 1226, 1264, 1292, 1307, 1334, 1351, 1364, 1379, 1386, 1394, 1406, 1426, 1432, 1483, 1487, 1491, 1494, 1505, 1514, 2209, 2944, 2977, 3033, 3044, 3048, 3065, 3080, 3083, 3084, 3099, 3116, 3473, 3563, 3603
Zero-point energy: 590 kJ/mol
Entropy at 298.15 K (vibrations below 60 cm^-1 counted as 60): 477.5 J/(mol K)
Rotational constants (GHz): 1.127, 0.494, 0.433